Computed enthalpies of homolysis (isolated molecules, 298.15 K, some bonds left out, ±0.5 kcal/mol)

**C=CCC(=O)OC(C)CC#N**

bond  radicals formed                              enthalpy of homolysis (kcal/mol)
C-C   allyl radical, [CH2]C=C + CC(CC#N)O[C]=O     79.4
C-C   C=CCC(=O)O[CH]C + [CH2]C#N                   82.5
C-H   C=C[CH]C(=O)OC(C)CC#N + hydrogen atom, [H]   83.8
C-O   C=CCC([O])=O + C[CH]CC#N                     91.4
C-C   C=CCC(=O)O[CH]CC#N + methyl radical, [CH3]   92.1
C-H   C=CCC(=O)OC(C)[CH]C#N + hydrogen atom, [H]   95.1
C-C   vinyl radical, [CH]=C + [CH2]C(=O)OC(C)CC#N  96.3
C-H   C=CCC(=O)O[C](C)CC#N + hydrogen atom, [H]    100.2
C-O   C=CC[C]=O + CC([O])CC#N                      101.1
C-H   [CH2]C(CC#N)OC(=O)CC=C + hydrogen atom, [H]  103.9
C-H   C=[C]CC(=O)OC(C)CC#N + hydrogen atom, [H]    108.9
C-H   [CH]=CCC(=O)OC(C)CC#N + hydrogen atom, [H]   111.4
C-C   [CH2]C(C)OC(=O)CC=C + [C]#N                  121.5

**O=C1CCC(S)N1**

bond  radicals formed                        enthalpy of homolysis (kcal/mol)
C-S   O=C1CC[CH]N1 + sulfanyl radical, [SH]  68.8
S-H   O=C1CCC([S])N1 + hydrogen atom, [H]    88.2
C-H   O=C1CC[C](S)N1 + hydrogen atom, [H]    89.9
C-H   O=C1[CH]CC(S)N1 + hydrogen atom, [H]   95.4
C-H   O=C1C[CH]C(S)N1 + hydrogen atom, [H]   97.1
N-H   O=C1CCC(S)[N]1 + hydrogen atom, [H]    107.4

**ON=Cc1ccc(F)cc1**

bond  radicals formed                            enthalpy of homolysis (kcal/mol)
N-O   hydroxyl radical, [OH] + [N]=Cc1ccc(F)cc1  62.9
O-H   [O]N=Cc1ccc(F)cc1 + hydrogen atom, [H]     83.3
C-H   ON=[C]c1ccc(F)cc1 + hydrogen atom, [H]     104.1
C-C   [CH]=NO + Fc1cc[c]cc1                      112.9
C-H   ON=Cc1[c]cc(F)cc1 + hydrogen atom, [H]     113.5
C-H   ON=Cc1c[c]c(F)cc1 + hydrogen atom, [H]     115.2
C-F   ON=Cc1cc[c]cc1 + fluorine atom, [F]        126.7

**C=CC(O)C(=O)OCC=O**

bond  radicals formed                              enthalpy of homolysis (kcal/mol)
C-H   C=C[C](O)C(=O)OCC=O + hydrogen atom, [H]     72.7
C-C   C=C[CH]O + O=[C]OCC=O                        75.9
C-O   C=C[CH]C(=O)OCC=O + hydroxyl radical, [OH]   78.2
C-C   [CH2]OC(=O)C(O)C=C + formyl radical, [CH]=O  81.1
C-O   C=CC(O)C([O])=O + [CH2]C=O                   82.8
C-C   vinyl radical, [CH]=C + O=CCOC(=O)[CH]O      85.7
C-H   C=CC(O)C(=O)OC[C]=O + hydrogen atom, [H]     89.8
C-H   C=CC(O)C(=O)O[CH]C=O + hydrogen atom, [H]    92.7
C-H   C=[C]C(O)C(=O)OCC=O + hydrogen atom, [H]     110.6
O-H   C=CC([O])C(=O)OCC=O + hydrogen atom, [H]     111.3
C-H   [CH]=CC(O)C(=O)OCC=O + hydrogen atom, [H]    112.1

**[N-]=[N+]=CC1CCCC(C(N)=O)C1**

bond  radicals formed                                      enthalpy of homolysis (kcal/mol)
C-H   [N-]=[N+]=C[C]1CCCC(C(N)=O)C1 + hydrogen atom, [H]   71.7
C-C   [CH]=[N+]=[N-] + NC(=O)C1C[CH]CCC1                   85.3
C-C   [N-]=[N+]=CC1C[CH]CCC1 + N[C]=O                      86.2
C-H   [N-]=[N+]=CC1CCC[C](C(N)=O)C1 + hydrogen atom, [H]   92.1
C-H   [N-]=[N+]=[C]C1CCCC(C(N)=O)C1 + hydrogen atom, [H]   95.0
C-N   [N-]=[N+]=CC1CCCC([C]=O)C1 + amino radical, [NH2]    98.6
C-H   [N-]=[N+]=CC1C[CH]CC(C(N)=O)C1 + hydrogen atom, [H]  98.8
C-H   [N-]=[N+]=CC1CC[CH]C(C(N)=O)C1 + hydrogen atom, [H]  98.8
C-H   [N-]=[N+]=CC1[CH]CCC(C(N)=O)C1 + hydrogen atom, [H]  99.7
C-H   [N-]=[N+]=CC1[CH]C(C(N)=O)CCC1 + hydrogen atom, [H]  99.8
N-H   [N-]=[N+]=CC1CCCC(C([NH])=O)C1 + hydrogen atom, [H]  111.9

**ON=C(Cl)CC(F)F**

bond  radicals formed                           enthalpy of homolysis (kcal/mol)
N-O   hydroxyl radical, [OH] + [N]=C(Cl)CC(F)F  64.1
C-C   [CH2]C(Cl)=NO + F[CH]F                    82.4
O-H   [O]N=C(Cl)CC(F)F + hydrogen atom, [H]     87.5
C-Cl  ON=[C]CC(F)F + chlorine atom, [Cl]        90.3
C-H   ON=C(Cl)[CH]C(F)F + hydrogen atom, [H]    91.1
C-C   ON=[C]Cl + [CH2]C(F)F                     101.1
C-H   ON=C(Cl)C[C](F)F + hydrogen atom, [H]     102.1
C-F   ON=C(Cl)C[CH]F + fluorine atom, [F]       121.1

**C#CCC(=O)c1cccc(O)c1**

bond  radicals formed                               enthalpy of homolysis (kcal/mol)
C-C   C#C[CH2] + O=[C]c1cccc(O)c1                   71.7
C-H   C#C[CH]C(=O)c1cccc(O)c1 + hydrogen atom, [H]  86.3
O-H   C#CCC(=O)c1cccc([O])c1 + hydrogen atom, [H]   89.0
C-C   C#CC[C]=O + Oc1c[c]ccc1                       99.1
C-O   C#CCC(=O)c1c[c]ccc1 + hydroxyl radical, [OH]  112.0
C-H   C#CCC(=O)c1c[c]cc(O)c1 + hydrogen atom, [H]   113.0
C-H   C#CCC(=O)c1[c]c(O)ccc1 + hydrogen atom, [H]   113.2
C-H   C#CCC(=O)c1[c]ccc(O)c1 + hydrogen atom, [H]   113.3
C-H   C#CCC(=O)c1cc[c]c(O)c1 + hydrogen atom, [H]   114.1
C-C   [C]#C + [CH2]C(=O)c1cccc(O)c1                 117.7
C-H   [C]#CCC(=O)c1cccc(O)c1 + hydrogen atom, [H]   133.7

**CC(CC=O)C(=O)O**

bond  radicals formed                           enthalpy of homolysis (kcal/mol)
C-C   C[CH]C(=O)O + [CH2]C=O                    75.9
C-C   methyl radical, [CH3] + O=CC[CH]C(=O)O    84.2
C-C   [CH2]C(C)C(=O)O + formyl radical, [CH]=O  84.9
C-H   CC(C[C]=O)C(=O)O + hydrogen atom, [H]     90.1
C-C   C[CH]CC=O + O=[C]O                        91.8
C-H   C[C](CC=O)C(=O)O + hydrogen atom, [H]     91.9
C-H   CC([CH]C=O)C(=O)O + hydrogen atom, [H]    92.1
C-H   [CH2]C(CC=O)C(=O)O + hydrogen atom, [H]   102.2
C-O   CC([C]=O)CC=O + hydroxyl radical, [OH]    110.0
O-H   CC(CC=O)C([O])=O + hydrogen atom, [H]     110.1